# Star of single atoms of Na, Na20, computed

Start (Å):
Na (-0.51, 4.22, 0.05); Na (-0.96, 2.58, -0.09); Na (-1.59, 1.01, -0.08); Na (-2.14, -0.69, 0.06); Na (-2.63, -2.13, -0.03); Na (-3.26, -3.79, 0.08); Na (-1.50, -3.44, 0.08); Na (-0.11, -2.38, 0.02); Na (1.15, -1.27, 0.06); Na (2.66, -0.33, -0.03); Na (3.81, 0.71, 0.06); Na (5.31, 1.63, 0.00); Na (2.45, 1.72, -0.09); Na (0.81, 1.80, -0.08); Na (-2.66, 1.79, 0.03); Na (-4.24, 1.84, -0.01); Na (-3.94, 0.60, 0.07); Na (1.53, -3.25, 0.14); Na (2.84, -4.37, 0.07); Na (2.44, -2.10, -0.01)

Relaxed: Na20
Energy released: 93.1 eV, ±2%

Heated to 2200 K, 1.5 ps at each temperature: Na15, 2 Na2 and Na